Computed enthalpies of homolysis (gas phase, 298.15 K, some bonds left out, ±0.5 kcal/mol)

CC(=O)ON1CCC(O)CC1:

| bond | radicals formed | enthalpy of homolysis (kcal/mol) |
| --- | --- | --- |
| N-O | CC([O])=O + OC1CC[N]CC1 | 55.0 |
| C-O | C[C]=O (acetyl radical) + [O]N1CCC(O)CC1 | 66.4 |
| C-C | [CH3] (methyl radical) + O=[C]ON1CCC(O)CC1 | 91.6 |
| C-H | CC(=O)ON1[CH]CC(O)CC1 + [H] (hydrogen atom) | 95.5 |
| C-O | CC(=O)ON1CC[CH]CC1 + [OH] (hydroxyl radical) | 95.8 |
| C-H | CC(=O)ON1CC[C](O)CC1 + [H] (hydrogen atom) | 95.9 |
| C-H | [CH2]C(=O)ON1CCC(O)CC1 + [H] (hydrogen atom) | 98.6 |
| C-H | CC(=O)ON1C[CH]C(O)CC1 + [H] (hydrogen atom) | 101.9 |
| O-H | CC(=O)ON1CCC([O])CC1 + [H] (hydrogen atom) | 106.1 |

CC(=O)ON1CCC([N+](=O)[O-])CC1:

| bond | radicals formed | enthalpy of homolysis (kcal/mol) |
| --- | --- | --- |
| N-O | CC([O])=O + O=[N+]([O-])C1CC[N]CC1 | 55.3 |
| C-N | CC(=O)ON1CC[CH]CC1 + O=[N+][O-] | 61.9 |
| C-O | C[C]=O (acetyl radical) + [O]N1CCC([N+](=O)[O-])CC1 | 67.5 |
| C-C | [CH3] (methyl radical) + O=[C]ON1CCC([N+](=O)[O-])CC1 | 92.4 |
| C-H | CC(=O)ON1[CH]CC([N+](=O)[O-])CC1 + [H] (hydrogen atom) | 95.6 |
| C-H | [CH2]C(=O)ON1CCC([N+](=O)[O-])CC1 + [H] (hydrogen atom) | 98.5 |
| C-H | CC(=O)ON1C[CH]C([N+](=O)[O-])CC1 + [H] (hydrogen atom) | 100.6 |

CC(C)(C)C1CCN(C#N)CC1:

| bond | radicals formed | enthalpy of homolysis (kcal/mol) |
| --- | --- | --- |
| C-C | C[C](C)C (tert-butyl radical) + N#CN1CC[CH]CC1 | 83.9 |
| C-C | [CH3] (methyl radical) + C[C](C)C1CCN(C#N)CC1 | 85.9 |
| C-H | CC(C)(C)C1C[CH]N(C#N)CC1 + [H] (hydrogen atom) | 94.6 |
| C-H | CC(C)(C)[C]1CCN(C#N)CC1 + [H] (hydrogen atom) | 97.6 |
| C-H | CC(C)(C)C1[CH]CN(C#N)CC1 + [H] (hydrogen atom) | 99.9 |
| C-H | [CH2]C(C)(C)C1CCN(C#N)CC1 + [H] (hydrogen atom) | 101.7 |
| C-N | CC(C)(C)C1CC[N]CC1 + [C]#N | 111.4 |